Geometry, calculated (isolated molecules, Å, at the energy minimum):

21
C9H9ClFN
C -1.65 0.89 -1.64
C -0.86 2.51 -0.03
C 2.13 -1.29 -0.24
H 2.68 -2.16 -0.58
H 1.87 -1.95 1.83
Cl -2.08 3.49 -2.22
H -0.74 3.54 0.28
H 0.12 1.70 1.69
H -0.25 -0.86 2.28
C -0.52 0.14 0.36
F 3.05 -0.31 0.11
H -0.17 -2.98 1.38
C -0.38 1.47 0.76
C 0.01 -0.95 1.23
N 0.04 -2.30 0.67
H 1.51 -0.91 -1.04
C 1.31 -1.62 0.96
C -1.16 -0.14 -0.84
H -2.14 0.68 -2.58
C -1.49 2.21 -1.23
H -1.28 -1.17 -1.15

Structure: FC[C@@H]1N[C@@H]1c1ccc(Cl)cc1